## Calculated reaction enthalpies from bond strengths (isolated molecules, 298.15 K, bond dissociation enthalpies in kcal/mol, from a machine-learned potential, ±0.5 kcal/mol)

C=CC(C)(C)CC(C)C + CCl → CC(C)C + C=CC(C)(C)CCl
Broken: C-C in C=CC(C)(C)CC(C)C 85.8, C-Cl in CCl 83.6
Formed: C-C in CC(C)C 88.2, C-Cl in C=CC(C)(C)CCl 85.7
ΔH = 169.4 - 173.9 = -4.5 kcal/mol